Calculated geometry and vibrations (isolated molecules, Å, at the energy minimum)

**C#C[C@@H]1C[C@H]2NCCC[C@H]2C[C@@H]2CNCSCC[C@@H]21, C16H26N2S**

45
C#C[C@@H]1C[C@H]2NCCC[C@H]2C[C@@H]2CNCSCC[C@@H]21
C -0.789 -3.161 0.127
C -0.352 -2.286 -0.580
C 0.201 -1.262 -1.473
C 1.701 -1.026 -1.231
C 2.170 -0.808 0.206
N 3.490 -0.182 0.120
C 4.061 0.154 1.419
C 3.133 1.007 2.274
C 1.800 0.287 2.432
C 1.162 -0.046 1.080
C 0.590 1.185 0.368
C -0.757 0.930 -0.322
C -1.822 0.504 0.713
N -3.140 1.104 0.486
C -4.176 0.261 -0.058
S -4.613 0.634 -1.795
C -2.942 0.845 -2.445
C -2.008 -0.340 -2.172
C -0.646 0.034 -1.575
H -1.174 -3.928 0.752
H 0.137 -1.694 -2.477
H 1.982 -0.152 -1.827
H 2.264 -1.864 -1.640
H 2.322 -1.785 0.678
H 3.415 0.664 -0.434
H 4.273 -0.784 1.940
H 5.016 0.652 1.252
H 3.583 1.199 3.250
H 2.984 1.976 1.790
H 1.103 0.879 3.030
H 1.974 -0.646 2.978
H 0.337 -0.732 1.282
H 0.436 1.987 1.094
H 1.305 1.580 -0.362
H -1.097 1.904 -0.679
H -1.902 -0.585 0.768
H -1.476 0.840 1.693
H -3.465 1.585 1.306
H -3.897 -0.792 0.010
H -5.113 0.392 0.481
H -3.074 1.006 -3.514
H -2.550 1.767 -2.023
H -1.839 -0.887 -3.102
H -2.493 -1.054 -1.505
H -0.112 0.637 -2.319

Frequencies (harmonic, cm-1): 57, 69, 88, 98, 112, 138, 159, 185, 209, 215, 244, 256, 262, 288, 311, 321, 351, 380, 386, 396, 416, 421, 436, 485, 491, 550, 554, 581, 634, 646, 651, 666, 679, 702, 728, 742, 785, 821, 827, 853, 867, 875, 890, 910, 919, 943, 954, 972, 988, 1011, 1022, 1037, 1053, 1079, 1086, 1094, 1101, 1121, 1128, 1150, 1162, 1167, 1182, 1198, 1216, 1237, 1242, 1245, 1247, 1270, 1279, 1286, 1297, 1301, 1317, 1323, 1337, 1342, 1347, 1354, 1362, 1365, 1372, 1378, 1384, 1393, 1396, 1408, 1412, 1418, 1431, 1469, 1480, 1482, 1485, 1487, 1488, 1493, 1500, 1501, 1510, 1514, 2162, 2993, 3008, 3011, 3012, 3015, 3018, 3021, 3024, 3027, 3030, 3044, 3045, 3045, 3061, 3066, 3071, 3073, 3074, 3087, 3089, 3093, 3100, 3126, 3459, 3491, 3612
Zero-point energy: 253.5 kcal/mol
Entropy at 298.15 K (vibrations below 60 cm^-1 counted as 60): 555.0 J/(mol K)
Rotational constants (GHz): 0.722, 0.203, 0.187

**C#C[C@@H]1C[C@@H]2NCS[C@@H]2C1, C8H11NS**

21
C#C[C@@H]1C[C@@H]2NCS[C@@H]2C1
C -1.033 0.226 3.735
C -0.505 0.465 2.678
C 0.114 0.723 1.383
C -0.905 0.922 0.242
C -0.161 0.545 -1.046
N -0.860 -0.479 -1.813
C 0.099 -1.081 -2.697
S 1.662 -1.341 -1.736
C 1.222 -0.013 -0.587
C 0.996 -0.421 0.866
H -1.492 0.022 4.670
H 0.731 1.622 1.467
H -1.305 1.933 0.221
H -1.746 0.243 0.390
H -0.009 1.400 -1.705
H -1.204 -1.186 -1.172
H -0.249 -2.037 -3.077
H 0.311 -0.411 -3.527
H 1.977 0.772 -0.638
H 1.916 -0.541 1.435
H 0.443 -1.361 0.912

Frequencies (harmonic, cm-1): 48, 93, 137, 237, 258, 297, 374, 421, 476, 507, 515, 586, 644, 648, 650, 691, 772, 838, 856, 880, 906, 947, 999, 1027, 1055, 1059, 1090, 1094, 1137, 1158, 1187, 1221, 1264, 1270, 1295, 1298, 1317, 1326, 1350, 1370, 1381, 1486, 1496, 1502, 1509, 2173, 3035, 3055, 3061, 3062, 3075, 3077, 3122, 3126, 3149, 3463, 3500
Zero-point energy: 110.9 kcal/mol
Entropy at 298.15 K (vibrations below 60 cm^-1 counted as 60): 395.7 J/(mol K)
Rotational constants (GHz): 2.736, 0.706, 0.625

**C#C[C@@H]1C[C@@H]2NCS[C@H]2C1, C8H11NS**

21
C#C[C@@H]1C[C@@H]2NCS[C@H]2C1
C -0.994 -3.521 -0.971
C -1.094 -2.322 -0.885
C -1.184 -0.871 -0.759
C 0.087 -0.157 -1.332
C 0.350 0.903 -0.282
N 1.628 1.568 -0.154
C 1.537 2.305 1.091
S 0.435 1.356 2.298
C 0.067 0.150 1.012
C -1.314 -0.410 0.739
H -0.915 -4.576 -1.051
H -2.065 -0.540 -1.309
H -0.084 0.240 -2.329
H 0.918 -0.861 -1.379
H -0.409 1.689 -0.370
H 2.355 0.865 -0.074
H 2.516 2.457 1.535
H 1.055 3.264 0.922
H 0.775 -0.680 1.087
H -2.062 0.378 0.826
H -1.600 -1.235 1.386

Frequencies (harmonic, cm-1): 39, 111, 163, 219, 247, 296, 359, 404, 470, 515, 546, 569, 612, 646, 648, 682, 782, 800, 852, 901, 936, 955, 995, 1007, 1049, 1074, 1098, 1128, 1149, 1181, 1185, 1211, 1252, 1281, 1290, 1302, 1314, 1346, 1352, 1360, 1403, 1484, 1502, 1506, 1508, 2170, 3009, 3025, 3063, 3065, 3075, 3086, 3130, 3138, 3153, 3463, 3496
Zero-point energy: 110.9 kcal/mol
Entropy at 298.15 K (vibrations below 60 cm^-1 counted as 60): 394.4 J/(mol K)
Rotational constants (GHz): 2.637, 0.724, 0.627

**C#C[C@@H]1C[C@H]2NCS[C@@H]2C1, C8H11NS**

21
C#C[C@@H]1C[C@H]2NCS[C@@H]2C1
C 1.588 2.103 2.719
C 0.700 1.644 2.044
C -0.350 1.080 1.203
C -0.356 -0.489 1.211
C 0.086 -0.815 -0.201
N -0.164 -2.101 -0.817
C 0.199 -1.919 -2.209
S -0.164 -0.137 -2.720
C -0.620 0.256 -1.024
C -0.193 1.516 -0.296
H 2.364 2.509 3.318
H -1.309 1.439 1.577
H -1.367 -0.858 1.390
H 0.299 -0.892 1.977
H 1.161 -0.626 -0.285
H -1.156 -2.305 -0.755
H 1.268 -2.066 -2.337
H -0.348 -2.601 -2.853
H -1.700 0.124 -0.905
H 0.851 1.741 -0.514
H -0.790 2.395 -0.522

Frequencies (harmonic, cm-1): 40, 113, 158, 226, 246, 297, 358, 402, 469, 514, 537, 571, 609, 644, 651, 684, 766, 812, 853, 899, 940, 955, 987, 1034, 1048, 1059, 1104, 1130, 1152, 1165, 1190, 1212, 1258, 1280, 1289, 1302, 1320, 1343, 1354, 1359, 1403, 1484, 1501, 1507, 1509, 2171, 3009, 3024, 3055, 3070, 3074, 3087, 3133, 3135, 3154, 3463, 3494
Zero-point energy: 110.9 kcal/mol
Entropy at 298.15 K (vibrations below 60 cm^-1 counted as 60): 394.4 J/(mol K)
Rotational constants (GHz): 2.597, 0.718, 0.629